Calculated heats of reaction (isolated molecules, 298.15 K, ±3 kJ/mol)

| reaction | type | reaction enthalpy (kJ/mol) |
| --- | --- | --- |
| CN(C)c1nc(OC(F)(F)F)c[nH]1 + ClCl = CN(CCl)c1nc(OC(F)(F)F)c[nH]1 + Cl | chlorination of a saturated carbon | -137 |
| CN(C)c1nc(OC(F)(F)F)c[nH]1 + O[N+](=O)[O-] = CN(C)c1nc(OC(F)(F)F)c([N+](=O)[O-])[nH]1 + O | nitration of the aromatic ring with nitric acid | -120 |
| CN(C)c1nc(OC(F)(F)F)c[nH]1 + ClCl = CN(C)c1nc(OC(F)(F)F)c(Cl)[nH]1 + Cl | chlorination of the aromatic ring | -105 |